## Computed geometry (gas phase, Å, at the energy minimum)

### CC[C@@]1(/C=N/OCO)CSC[C@@H](/C=N\O)C1, C10H18N2O3S

34
C10H18N2O3S
C -1.337 -2.428 1.364
C 0.150 -2.433 1.037
C 0.702 -1.123 0.434
C 0.611 -0.031 1.465
N -0.351 0.798 1.418
O -0.304 1.730 2.455
C -1.301 2.697 2.161
O -1.008 3.440 1.028
C 2.178 -1.375 0.104
S 3.028 0.047 -0.606
C 1.928 0.281 -2.016
C 0.480 0.479 -1.577
C -0.377 0.756 -2.773
N -1.372 1.550 -2.855
O -1.631 2.203 -1.633
C -0.071 -0.751 -0.838
H -1.596 -1.602 2.024
H -1.612 -3.358 1.861
H -1.946 -2.343 0.465
H 0.369 -3.241 0.334
H 0.721 -2.651 1.944
H 1.360 0.027 2.254
H -2.258 2.179 2.064
H -1.298 3.368 3.014
H -1.100 2.861 0.262
H 2.729 -1.636 1.009
H 2.254 -2.219 -0.585
H 2.296 1.162 -2.541
H 2.016 -0.576 -2.689
H 0.434 1.336 -0.908
H -0.176 0.235 -3.703
H -2.356 2.786 -1.872
H -0.049 -1.615 -1.513
H -1.112 -0.556 -0.587

Rotational constants (GHz): 0.480, 0.406, 0.322

### OB(O)CC#Cc1ccco1, C7H7BO3

18
C7H7BO3
O 3.194 -2.462 2.073
B 2.360 -1.655 1.366
O 2.871 -0.839 0.409
C 0.812 -1.718 1.713
C 0.024 -0.819 0.883
C -0.539 -0.046 0.142
C -1.241 0.844 -0.702
C -2.446 1.468 -0.587
C -2.609 2.246 -1.773
C -1.495 2.036 -2.516
O -0.645 1.187 -1.885
H 4.108 -2.356 1.801
H 2.189 -0.318 -0.025
H 0.681 -1.472 2.769
H 0.465 -2.747 1.599
H -3.122 1.376 0.243
H -3.441 2.875 -2.036
H -1.168 2.399 -3.473

Rotational constants (GHz): 3.915, 0.414, 0.378

### CCO[C@@]1(O)CC[C@H]1C, C7H14O2

23
C7H14O2
C -1.684 0.243 -2.700
C -1.252 -0.572 -1.507
O -0.730 0.327 -0.534
C -0.242 -0.303 0.605
O -1.271 -0.940 1.327
C 0.927 -1.294 0.486
C 1.553 -0.609 1.725
C 0.623 0.611 1.499
C 1.292 1.756 0.765
H -2.092 -0.407 -3.472
H -2.450 0.960 -2.411
H -0.840 0.790 -3.115
H -2.090 -1.128 -1.084
H -0.478 -1.293 -1.787
H -1.876 -0.253 1.620
H 1.503 -1.107 -0.418
H 0.671 -2.347 0.559
H 1.325 -1.143 2.643
H 2.620 -0.400 1.678
H 0.096 0.971 2.384
H 1.825 1.397 -0.115
H 0.561 2.490 0.432
H 2.010 2.250 1.419

Rotational constants (GHz): 2.609, 1.136, 0.984

### NCSC(=O)CC(F)(F)F, C4H6F3NOS

16
C4H6F3NOS
N -0.369 -0.672 2.708
C 0.843 -1.087 2.077
S 1.440 -0.053 0.670
C 0.169 -0.445 -0.479
O -0.732 -1.217 -0.250
C 0.294 0.282 -1.807
C -0.756 1.357 -1.955
F -0.570 2.032 -3.095
F -0.697 2.242 -0.954
F -1.991 0.862 -1.979
H -1.141 -0.729 2.059
H -0.307 0.271 3.061
H 0.728 -2.091 1.680
H 1.672 -1.071 2.781
H 1.267 0.756 -1.909
H 0.149 -0.438 -2.609

Rotational constants (GHz): 2.301, 0.610, 0.584

### O=C(O)C(=S)Cc1ccncc1, C8H7NO2S

19
C8H7NO2S
O 1.357 -1.062 -2.178
C 0.296 -0.581 -2.475
O 0.100 0.079 -3.610
C -0.911 -0.712 -1.554
S -2.366 -0.165 -2.012
C -0.623 -1.333 -0.218
C -0.064 -0.280 0.715
C -0.920 0.542 1.441
C -0.377 1.507 2.279
N 0.935 1.703 2.432
C 1.747 0.912 1.727
C 1.304 -0.082 0.861
H -0.834 0.352 -3.634
H 0.104 -2.132 -0.348
H -1.548 -1.732 0.190
H -1.994 0.432 1.362
H -1.025 2.154 2.856
H 2.808 1.081 1.860
H 2.011 -0.682 0.305

Rotational constants (GHz): 1.434, 0.553, 0.455

### C#C[C@@H]1CCN(C=C)[C@@H](Br)S[C@@H]1C(=O)c1ccnnc1, C14H14BrN3OS

34
C14H14BrN3OS
C -0.385 1.355 3.686
C 0.253 1.018 2.721
C 1.044 0.664 1.543
C 1.615 1.910 0.842
C 0.578 2.922 0.370
N -0.456 2.339 -0.480
C -0.102 2.007 -1.781
C -0.742 1.198 -2.635
C -1.533 1.749 0.203
Br -3.302 2.161 -0.565
S -1.494 -0.068 0.376
C 0.311 -0.271 0.554
C 0.510 -1.738 0.925
O 0.990 -2.063 1.987
C 0.118 -2.774 -0.080
C -0.195 -2.504 -1.397
C -0.499 -3.598 -2.207
N -0.509 -4.857 -1.782
N -0.213 -5.120 -0.506
C 0.092 -4.118 0.310
H -0.951 1.623 4.544
H 1.897 0.084 1.904
H 2.300 2.412 1.528
H 2.206 1.570 -0.011
H 1.071 3.718 -0.188
H 0.086 3.380 1.226
H 0.798 2.518 -2.102
H -0.350 1.100 -3.636
H -1.653 0.679 -2.385
H -1.586 2.179 1.196
H 0.744 -0.116 -0.439
H -0.217 -1.501 -1.800
H -0.751 -3.467 -3.250
H 0.327 -4.392 1.328

Rotational constants (GHz): 0.368, 0.186, 0.153